One bond to hydrogen stretched or pressed, calculated positions (Å) and forces (eV/Å, ±0.009). Atoms in the order of the SMILES, hydrogens last

| molecule | bond | relaxed length (Å) | length (Å) | force on H, away from its neighbour (eV/Å) | energy above the relaxed shape (eV) |
| --- | --- | --- | --- | --- | --- |
| FC(F)(F)/N=C/C=C\C1CC1 | C9–H15 | 1.08 | 0.95 | 6.72 | 0.38 |
| C=CO[C@@H](O)/C=C/[C@H]1CO1 | C4–H14 | 1.10 | 1.00 | 3.68 | 0.15 |
| C#C/C=C/N[C@@H](C=C)COC | C1–H12 | 1.05 | 1.27 | -4.80 | 0.62 |
| CC(=O)CCC(=C=O)C1CCC1 | C1–H13 | 1.09 | 1.30 | -3.96 | 0.53 |
| CC(=O)C[C@@](N)(C#N)CCl | C4–H15 | 1.09 | 1.21 | -2.59 | 0.16 |
| C=C/C(CS)=N/C | C2–H10 | 1.08 | 0.95 | 6.69 | 0.38 |

**FC(F)(F)/N=C/C=C\C1CC1**

Positions:
F1 4.38 1.37 0.50
C2 3.36 1.60 -0.32
F3 3.84 2.15 -1.43
F4 2.59 2.53 0.27
N5 2.71 0.38 -0.63
C6 1.48 0.26 -0.32
C7 0.77 -0.97 -0.61
C8 -0.52 -1.18 -0.33
C9 -1.47 -0.26 0.31
C10 -2.92 -0.32 -0.12
C11 -2.53 -0.85 1.22
H12 0.94 1.07 0.17
H13 1.35 -1.74 -1.09
H14 -0.94 -2.15 -0.59
H15 -1.15 0.60 0.56
H16 -3.46 0.61 -0.17
H17 -3.16 -1.04 -0.90
H18 -2.80 -0.28 2.09
H19 -2.51 -1.92 1.36

Forces:
F1 0.00 0.01 -0.01
C2 0.01 0.00 0.03
F3 0.01 0.01 -0.02
F4 -0.01 0.01 0.00
N5 -0.02 -0.01 0.00
C6 -0.01 -0.01 0.00
C7 -0.02 0.00 0.00
C8 -0.03 -0.12 -0.04
C9 -2.16 -5.89 -1.69
C10 -0.02 -0.08 -0.02
C11 -0.03 -0.03 -0.02
H12 -0.01 0.01 0.01
H13 0.00 0.00 0.00
H14 0.02 0.01 0.00
H15 2.27 6.08 1.73
H16 0.01 0.01 0.01
H17 0.00 0.02 0.02
H18 0.01 0.00 -0.01
H19 -0.01 0.00 0.00

**C=CO[C@@H](O)/C=C/[C@H]1CO1**

Positions:
C1 -3.54 1.48 -0.62
C2 -2.52 2.17 -0.11
O3 -1.24 1.74 0.10
C4 -0.99 0.37 -0.10
O5 -1.03 0.00 -1.44
C6 0.34 0.11 0.55
C7 1.26 -0.71 0.05
C8 2.54 -0.98 0.71
C9 3.23 -2.27 0.53
O10 3.68 -1.10 -0.15
H11 -3.45 0.47 -0.99
H12 -4.50 1.96 -0.68
H13 -2.63 3.19 0.21
H14 -1.72 -0.16 0.34
H15 -0.32 0.47 -1.89
H16 0.51 0.62 1.49
H17 1.08 -1.23 -0.89
H18 2.73 -0.43 1.62
H19 3.88 -2.63 1.31
H20 2.77 -3.02 -0.10

Forces:
C1 0.02 -0.01 0.00
C2 -0.02 0.01 0.02
O3 0.06 0.13 -0.01
C4 2.51 1.78 -1.52
O5 0.07 0.04 -0.10
C6 0.07 0.01 -0.03
C7 -0.02 -0.01 0.00
C8 0.02 0.01 0.03
C9 0.00 0.01 -0.01
O10 -0.01 0.00 0.01
H11 0.00 0.00 0.00
H12 0.00 0.00 -0.01
H13 0.00 -0.01 0.00
H14 -2.69 -1.92 1.62
H15 -0.02 -0.02 0.00
H16 0.01 0.01 0.02
H17 0.00 0.00 0.00
H18 -0.01 -0.01 -0.02
H19 0.00 -0.01 0.00
H20 0.00 -0.01 0.00

**C#C/C=C/N[C@@H](C=C)COC**

Positions:
C1 -3.79 1.06 3.26
C2 -2.97 0.72 2.44
C3 -2.01 0.30 1.48
C4 -1.03 1.12 1.05
N5 -0.07 0.83 0.10
C6 0.20 -0.54 -0.27
C7 -0.80 -1.11 -1.24
C8 -1.74 -0.40 -1.87
C9 1.57 -0.60 -0.92
O10 2.52 -0.10 0.00
C11 3.82 -0.06 -0.56
H12 -4.66 1.41 4.12
H13 -2.11 -0.70 1.08
H14 -0.97 2.12 1.45
H15 0.78 1.36 0.23
H16 0.22 -1.18 0.63
H17 -0.71 -2.18 -1.42
H18 -1.85 0.66 -1.69
H19 -2.41 -0.87 -2.57
H20 1.56 0.01 -1.83
H21 1.81 -1.63 -1.20
H22 3.85 0.59 -1.44
H23 4.49 0.32 0.20
H24 4.14 -1.06 -0.86

Forces:
C1 -3.37 1.38 3.33
C2 0.08 -0.03 -0.08
C3 0.02 0.02 0.00
C4 -0.02 -0.01 0.01
N5 0.03 0.02 0.00
C6 0.00 0.01 0.00
C7 0.04 -0.02 0.02
C8 -0.02 0.02 -0.02
C9 0.02 0.01 0.01
O10 -0.01 0.00 0.00
C11 -0.01 0.00 -0.03
H12 3.28 -1.34 -3.24
H13 0.00 -0.01 -0.01
H14 0.00 -0.01 0.00
H15 -0.02 -0.02 0.00
H16 -0.01 0.00 0.00
H17 0.00 -0.01 0.00
H18 0.00 0.00 0.00
H19 -0.01 -0.01 0.00
H20 0.00 -0.01 0.00
H21 0.00 0.00 -0.01
H22 0.00 -0.02 0.02
H23 0.00 0.01 0.01
H24 0.00 0.00 0.00

**CC(=O)CCC(=C=O)C1CCC1**

Positions:
C1 1.77 -0.01 3.44
C2 1.70 0.37 1.99
O3 2.34 -0.20 1.14
C4 0.77 1.52 1.64
C5 0.29 1.49 0.19
C6 -0.69 0.37 -0.09
C7 -1.19 -0.34 0.89
O8 -1.62 -0.98 1.78
C9 -1.03 0.04 -1.51
C10 -1.90 -1.20 -1.82
C11 -1.03 -1.42 -3.08
C12 0.07 -0.56 -2.42
H13 1.88 1.05 4.19
H14 0.83 -0.50 3.71
H15 2.60 -0.69 3.61
H16 -0.07 1.54 2.34
H17 1.33 2.44 1.83
H18 -0.16 2.44 -0.07
H19 1.16 1.34 -0.45
H20 -1.46 0.92 -1.99
H21 -1.74 -1.98 -1.09
H22 -2.97 -1.04 -1.95
H23 -0.78 -2.45 -3.34
H24 -1.45 -0.93 -3.95
H25 0.75 -1.17 -1.82
H26 0.64 0.11 -3.04

Forces:
C1 0.28 2.75 1.90
C2 -0.01 0.24 0.05
O3 -0.01 -0.03 0.10
C4 0.01 -0.02 -0.01
C5 -0.03 -0.01 0.02
C6 0.00 0.00 -0.02
C7 0.01 0.02 -0.02
O8 -0.01 -0.01 0.02
C9 -0.03 0.03 -0.01
C10 0.01 0.02 0.00
C11 0.02 -0.04 0.02
C12 -0.02 0.03 -0.01
H13 -0.35 -3.23 -2.27
H14 0.01 0.17 0.13
H15 0.07 0.13 0.11
H16 0.00 0.00 0.01
H17 0.00 -0.01 0.00
H18 0.00 0.00 0.00
H19 0.01 0.00 -0.01
H20 0.02 -0.03 0.02
H21 0.00 -0.01 0.00
H22 -0.01 0.00 0.00
H23 -0.01 0.01 0.00
H24 -0.01 0.02 -0.02
H25 0.02 -0.02 0.01
H26 0.00 0.00 0.00

**CC(=O)C[C@@](N)(C#N)CCl**

Positions:
C1 -1.10 -0.92 2.53
C2 -1.00 -0.14 1.25
O3 -1.77 0.75 0.97
C4 0.14 -0.54 0.32
C5 0.35 0.39 -0.87
N6 -0.83 0.39 -1.71
C7 0.72 1.74 -0.36
N8 1.03 2.78 0.05
C9 1.52 -0.16 -1.67
Cl10 1.89 0.83 -3.10
H11 -0.22 -0.73 3.15
H12 -1.12 -1.99 2.32
H13 -1.99 -0.63 3.07
H14 1.05 -0.62 0.91
H15 -0.12 -1.64 -0.10
H16 -0.66 0.94 -2.54
H17 -1.60 0.81 -1.20
H18 2.43 -0.20 -1.07
H19 1.26 -1.15 -2.03

Forces:
C1 -0.04 -0.01 0.00
C2 -0.02 -0.09 -0.02
O3 0.01 0.01 -0.02
C4 -0.52 -2.09 -0.83
C5 -0.05 -0.10 -0.05
N6 0.01 0.03 -0.01
C7 0.02 0.05 0.05
N8 -0.02 -0.06 -0.02
C9 0.02 -0.01 -0.01
Cl10 0.00 -0.01 0.01
H11 0.02 0.00 0.02
H12 0.01 0.02 0.01
H13 0.02 -0.01 -0.01
H14 0.00 -0.09 -0.02
H15 0.54 2.36 0.92
H16 0.00 0.00 0.00
H17 0.00 -0.01 0.00
H18 -0.01 0.01 0.00
H19 0.00 0.01 0.00

**C=C/C(CS)=N/C**

Positions:
C1 -0.41 0.61 -2.41
C2 -0.80 0.89 -1.16
C3 -0.18 0.38 0.07
C4 1.03 -0.51 -0.05
S5 0.55 -2.27 -0.18
N6 -0.73 0.73 1.17
C7 -0.18 0.22 2.42
H8 -0.93 1.01 -3.26
H9 0.44 -0.03 -2.62
H10 -1.56 1.44 -1.01
H11 1.64 -0.46 0.84
H12 1.64 -0.24 -0.90
H13 -0.31 -2.11 -1.19
H14 0.82 0.63 2.61
H15 -0.10 -0.87 2.41
H16 -0.83 0.51 3.24

Forces:
C1 0.10 -0.08 -0.02
C2 5.14 -3.80 -0.96
C3 0.10 -0.07 -0.06
C4 0.03 -0.02 0.04
S5 0.00 0.02 -0.01
N6 -0.01 0.01 -0.03
C7 -0.02 0.02 0.01
H8 0.00 0.00 0.01
H9 -0.01 0.01 -0.02
H10 -5.32 3.92 1.05
H11 0.00 0.00 -0.01
H12 -0.01 0.00 0.01
H13 0.00 0.00 0.00
H14 0.00 -0.01 0.00
H15 0.00 0.00 0.00
H16 0.02 -0.01 -0.01